Computed isomers (isolated molecules, 298.15 K, ±0.011 eV)

**C16H29N**

isomer	relative enthalpy (eV)
CN[C@@H]1CCC[C@H]2CCC[C@@H]3CCCCC[C@]231	0.000
CN[C@@H]1CCC[C@@H]2CCC[C@@H]3CCCCC[C@@]321	0.095
CN[C@@H]1CCC[C@@H]2CCC[C@H]3CCCCC[C@]321	0.136
CN[C@@H]1CCC[C@@H]2CCC[C@H]3CCCCC[C@@]321	0.293

**C14H23F3N4OS**

isomer	relative enthalpy (eV)
O=C(N[C@@H]1CCC[C@@H](C(F)(F)F)N1)N1CCSC[C@H]2NCC[C@H]21	0.000
O=C(N[C@@H]1CCC[C@@H](C(F)(F)F)N1)N1CCSC[C@H]2NCC[C@@H]21	0.060
O=C(N[C@@H]1CCC[C@H](C(F)(F)F)N1)N1CCSC[C@@H]2NCC[C@@H]21	0.115
O=C(N[C@@H]1CCC[C@@H](C(F)(F)F)N1)N1CCSC[C@@H]2NCC[C@H]21	0.187

**C7H7F2N**

isomer	relative enthalpy (eV)
CC#C/C=C/C=N/C(F)F	0.000
CC#C/C=C\C=N\C(F)F	0.005
CC#C/C=C/C=N\C(F)F	0.157
CC#C/C=C\C=N/C(F)F	0.174

**C14H14N2O2**

isomer	relative enthalpy (eV)
Nc1ccc(C/C(=N/O)Oc2ccccc2)cc1	0.000
Nc1ccc(C/C(=N\O)Oc2ccccc2)cc1	0.016

**C9H12OS**

isomer	relative enthalpy (eV)
C#CC[C@@H]1CC[C@H](SC)C1=O	0.000
C#CC[C@@H]1CC[C@@H](SC)C1=O	0.033

**C12H12F2O**

isomer	relative enthalpy (eV)
COc1ccc(/C=C/C=C/C(F)F)cc1	0.000
COc1ccc(/C=C/C=C\C(F)F)cc1	0.086
COc1ccc(/C=C\C=C\C(F)F)cc1	0.114
COc1ccc(/C=C\C=C/C(F)F)cc1	0.200